**Computed tautomeric equilibria (gas phase, 298.15 K, from a machine-learned potential, ±1.7 kJ/mol)**

tautomer A: tautomer B; ΔH (A to B) (kJ/mol); ΔG (A to B) (kJ/mol)
- COC=C(O)OCCN: COCC(=O)OCCN; -107; -105
- COC=C(O)OCCO: COCC(=O)OCCO; -101; -100